## Bonds broken and formed, computed (isolated molecules, 298.15 K, bond dissociation enthalpies in kJ/mol, ±2 kJ/mol)

N#Cc1ccc2nc(C#N)[nH]c2c1 + Cl → N#Cc1nc2ccc(C#N)c(Cl)c2[nH]1 + [H][H]: ΔH 71 kJ/mol
  broken: C-H in N#Cc1ccc2nc(C#N)[nH]c2c1 485, Cl-H in Cl 431
  formed: C-Cl in N#Cc1nc2ccc(C#N)c(Cl)c2[nH]1 410, H-H in [H][H] 435

NCc1cncc(Cl)c1 + CCl → CN + ClCc1cncc(Cl)c1: ΔH 9 kJ/mol
  broken: N-C in NCc1cncc(Cl)c1 308, C-Cl in CCl 350
  formed: N-C in CN 352, C-Cl in ClCc1cncc(Cl)c1 297

N#CCC(=O)CC1CC1 + Br → N#CCC(=O)CBr + C1CC1: ΔH 41 kJ/mol
  broken: C-C in N#CCC(=O)CC1CC1 387, Br-H in Br 365
  formed: C-Br in N#CCC(=O)CBr 256, C-H in C1CC1 455